**Effects of one substituent, calculated (isolated molecules, 298.15 K, machine-learned potential, ±0.02 eV)**

Bond dissociation enthalpy:

substituent: molecule; product; bond dissociation enthalpy (eV)
4-nitrophenyl: COC(O)Cc1ccc([N+](=O)[O-])cc1; COC(O)[CH]c1ccc([N+](=O)[O-])cc1 + [H]; 3.895
4-methylphenyl: COC(O)Cc1ccc(C)cc1; COC(O)[CH]c1ccc(C)cc1 + [H]; 4.038
cyano: COC(O)CC#N; COC(O)[CH]C#N + [H]; 4.179
cyclopropyl: COC(O)CC1CC1; COC(O)[CH]C1CC1 + [H]; 4.264
tert-butyl: COC(O)CC(C)(C)C; COC(O)[CH]C(C)(C)C + [H]; 4.316
isopropyl: COC(O)CC(C)C; COC(O)[CH]C(C)C + [H]; 4.357
allyl: C=CCCC(O)OC; C=CC[CH]C(O)OC + [H]; 4.366
nitro: COC(O)C[N+](=O)[O-]; COC(O)[CH][N+](=O)[O-] + [H]; 4.385

allyl: C=CCCCC(=O)O; C=CCCCC([O])=O + [H]; 4.747
4-methylphenyl: Cc1ccc(CCC(=O)O)cc1; Cc1ccc(CCC([O])=O)cc1 + [H]; 4.753
methoxy: COCCC(=O)O; COCCC([O])=O + [H]; 4.756
propargyl: C#CCCCC(=O)O; C#CCCCC([O])=O + [H]; 4.771
hydroxymethyl: O=C(O)CCCO; [O]C(=O)CCCO + [H]; 4.778
chloromethyl: O=C(O)CCCCl; [O]C(=O)CCCCl + [H]; 4.788
acetamido: CC(=O)NCCC(=O)O; CC(=O)NCCC([O])=O + [H]; 4.799
trifluoromethoxy: O=C(O)CCOC(F)(F)F; [O]C(=O)CCOC(F)(F)F + [H]; 4.811

Hydrogenation of the C=C bond with [H][H]:

substituent: molecule; product; reaction enthalpy (eV)
methylsulfonyl: CS(=O)(=O)C1CCC=C1C(F)(F)F; CS(=O)(=O)C1CCCC1C(F)(F)F; -1.357
dimethylphosphino: CP(C)C1CCC=C1C(F)(F)F; CP(C)C1CCCC1C(F)(F)F; -1.333
phenoxy: FC(F)(F)C1=CCCC1Oc1ccccc1; FC(F)(F)C1CCCC1Oc1ccccc1; -1.320
2-furyl: FC(F)(F)C1=CCCC1c1ccco1; FC(F)(F)C1CCCC1c1ccco1; -1.304
4-methylphenyl: Cc1ccc(C2CCC=C2C(F)(F)F)cc1; Cc1ccc(C2CCCC2C(F)(F)F)cc1; -1.283
4-fluorophenyl: Fc1ccc(C2CCC=C2C(F)(F)F)cc1; Fc1ccc(C2CCCC2C(F)(F)F)cc1; -1.280
trimethylsilyl: C[Si](C)(C)C1CCC=C1C(F)(F)F; C[Si](C)(C)C1CCCC1C(F)(F)F; -1.269
H: FC(F)(F)C1=CCCC1; FC(F)(F)C1CCCC1; -1.223